Reaction thermochemistry, calculated (gas phase, 298.15 K, ±0.03 eV)

reaction: type; ΔH (eV); ΔG (eV)
CC1OCCC1OCCl + Cl = COC1CCOC1C + ClCl: reverse of the chlorination of a saturated carbon; 1.395; 1.367
COC1(Cl)CCOC1C + Cl = COC1CCOC1C + ClCl: reverse of the chlorination of a saturated carbon; 1.449; 1.414